# Proton affinities (calculated, isolated molecules, 298.15 K, ±1.9 kJ/mol)

## C=CCC(C#N)C[SiH3]

ion formed: atom; proton affinity (kJ/mol)
- C=CCC(C#[NH+])C[SiH3]: N; 812

## C=CCS(=O)(=O)O

- C=CCS(=O)(O)=[OH+]: O; 772
- C=CCS(=O)(=O)[OH2+]: O; 713